# Conformers (calculated, isolated molecules, atoms numbered as in the SMILES, hydrogens last, machine-learned potential, ±0.004 eV)

## CCO[C@H]1C[C@H](C(F)(F)S[C@H]2C[C@H]2C(N)=O)CC[C@]1(S)C(F)(F)F

| conformer | shape | ΔE (eV) |
| --- | --- | --- |
| 1 | C1-C2-O3-C4 173°; C2-O3-C4-C5 151°; C5-C6-C7-F8 -60°; C6-C7-S10-C11 56°; C7-S10-C11-C12 171°; hydrogen bond N15-H···O3 2.03 Å | 0.000 |
| 2 | C1-C2-O3-C4 82°; C2-O3-C4-C5 89°; C5-C6-C7-F8 45°; C6-C7-S10-C11 155°; C7-S10-C11-C12 -165°; O3 on C4 equatorial; C7 on C6 axial; S20 on C19 axial; C21 on C19 equatorial | 0.017 |
| 3 | C1-C2-O3-C4 -74°; C2-O3-C4-C5 124°; C5-C6-C7-F8 -159°; C6-C7-S10-C11 -71°; C7-S10-C11-C12 -145°; O3 on C4 equatorial; C7 on C6 axial; S20 on C19 axial; C21 on C19 equatorial | 0.052 |
| 4 | C1-C2-O3-C4 -180°; C2-O3-C4-C5 106°; C5-C6-C7-F8 173°; C6-C7-S10-C11 89°; C7-S10-C11-C12 132°; O3 on C4 equatorial; C7 on C6 axial; S20 on C19 axial; C21 on C19 equatorial | 0.053 |
| 5 | C1-C2-O3-C4 -179°; C2-O3-C4-C5 92°; C5-C6-C7-F8 -56°; C6-C7-S10-C11 -179°; C7-S10-C11-C12 84° | 0.062 |

## CCO[C@H]1C[C@H](C(F)(F)S[C@@H]2C[C@@H]2C(N)=O)CC[C@@]1(S)C(F)(F)F

| conformer | shape | ΔE (eV) |
| --- | --- | --- |
| 1 | C1-C2-O3-C4 -175°; C2-O3-C4-C5 95°; C5-C6-C7-F8 -70°; C6-C7-S10-C11 -74°; C7-S10-C11-C12 160°; O3 on C4 axial; C7 on C6 equatorial; S20 on C19 axial; C21 on C19 equatorial | 0.000 |
| 2 | C1-C2-O3-C4 179°; C2-O3-C4-C5 94°; C5-C6-C7-F8 179°; C6-C7-S10-C11 68°; C7-S10-C11-C12 -71°; O3 on C4 axial; C7 on C6 equatorial; S20 on C19 axial; C21 on C19 equatorial | 0.004 |
| 3 | C1-C2-O3-C4 81°; C2-O3-C4-C5 88°; C5-C6-C7-F8 -64°; C6-C7-S10-C11 69°; C7-S10-C11-C12 -72°; O3 on C4 axial; C7 on C6 equatorial; S20 on C19 axial; C21 on C19 equatorial | 0.053 |
| 4 | C1-C2-O3-C4 177°; C2-O3-C4-C5 120°; C5-C6-C7-F8 -173°; C6-C7-S10-C11 -84°; C7-S10-C11-C12 173°; O3 on C4 axial; C7 on C6 equatorial; S20 on C19 axial; C21 on C19 equatorial | 0.123 |
| 5 | C1-C2-O3-C4 -74°; C2-O3-C4-C5 118°; C5-C6-C7-F8 174°; C6-C7-S10-C11 179°; C7-S10-C11-C12 -89°; O3 on C4 axial; C7 on C6 equatorial; S20 on C19 axial; C21 on C19 equatorial | 0.133 |